## Calculated proton affinities (gas phase, 298.15 K, ±2 kJ/mol)

### FC(F)(F)c1ccc(C=CP)cc1

ion formed: atom; proton affinity (kJ/mol)
FC(F)(F)c1ccc(C=C[PH3+])cc1: P; 858.5

### C=CN1CCCC1

C=C[NH+]1CCCC1: N; 928.9

### N#CC1CCC([N+](=O)[O-])C1

[NH+]#CC1CCC([N+](=O)[O-])C1: N; 810.7

### O=C(O)CS(=O)(=O)O

O=S(=O)(O)CC(O)=[OH+]: O; 775.9
O=C(O)CS(=O)(O)=[OH+]: O; 768.8

### Nc1ccc(C(F)Cl)cc1

[NH3+]c1ccc(C(F)Cl)cc1: N; 858.8

### NC1CCC(=O)C(Cc2ccccc2)C1

[NH3+]C1CCC(=O)C(Cc2ccccc2)C1: N; 934.9

### CS(=O)(=O)c1cnccc1Cl

CS(=O)(=O)c1c[nH+]ccc1Cl: N; 892.7
CS(=O)(=[OH+])c1cnccc1Cl: O; 802.6

### COC(F)Cl

C[OH+]C(F)Cl: O; 715.2

### C=CC(CC#N)CC(C=C)c1ccc(F)cc1

C=CC(CC#[NH+])CC(C=C)c1ccc(F)cc1: N; 810.5

### C#CCNS(=O)(=O)CCN

C#CCNS(=O)(=O)CC[NH3+]: N; 923.3

### CCCC(N)CC(C)=O

CCCC([NH3+])CC(C)=O: N; 960.6